Computed positions (pm) and forces (nN, ±0.014), distorted molecules. Atoms in the order of the SMILES, hydrogens last

CC(=O)O[C@H](CCCO)[N+](=O)[O-]

Energy above the relaxed shape: 56 zJ

| atom | x (pm) | y (pm) | z (pm) | Fx (nN) | Fy (nN) | Fz (nN) |
| --- | --- | --- | --- | --- | --- | --- |
| C1 | 213.8 | 2.6 | 321.3 | 0.019 | -0.010 | -0.079 |
| C2 | 92.0 | 25.7 | 237.9 | -0.072 | 0.035 | 0.208 |
| O3 | -12.7 | 71.3 | 274.2 | 0.072 | -0.023 | -0.035 |
| O4 | 114.8 | -11.0 | 108.2 | -0.010 | 0.114 | -0.128 |
| C5 | 7.3 | 10.0 | 21.5 | -0.503 | 0.115 | -0.118 |
| C6 | 44.8 | -50.8 | -112.4 | -0.032 | -0.039 | -0.052 |
| C7 | -52.9 | -27.5 | -227.2 | -0.010 | -0.004 | -0.053 |
| C8 | -186.1 | -99.6 | -213.1 | -0.007 | -0.011 | 0.033 |
| O9 | -257.6 | -65.3 | -95.8 | 0.014 | -0.072 | -0.041 |
| N10 | -13.7 | 159.8 | 3.9 | -5.202 | 2.358 | -1.669 |
| O11 | -137.3 | 197.8 | -33.5 | 7.166 | -2.095 | 2.124 |
| O12 | 81.4 | 233.7 | 19.3 | -1.519 | -0.502 | -0.326 |
| H13 | 291.5 | 71.8 | 289.1 | -0.002 | -0.007 | 0.009 |
| H14 | 250.8 | -98.4 | 306.2 | 0.005 | -0.003 | 0.010 |
| H15 | 189.8 | 19.7 | 425.5 | -0.015 | 0.007 | 0.038 |
| H16 | -86.5 | -25.9 | 62.1 | 0.012 | -0.003 | -0.028 |
| H17 | 56.1 | -157.9 | -94.2 | 0.002 | 0.042 | 0.017 |
| H18 | 143.2 | -11.7 | -138.3 | 0.029 | 0.010 | -0.004 |
| H19 | -70.2 | 79.3 | -241.4 | 0.000 | 0.007 | 0.026 |
| H20 | -5.5 | -63.2 | -318.9 | -0.001 | -0.005 | 0.028 |
| H21 | -169.6 | -207.2 | -207.2 | 0.005 | -0.005 | -0.001 |
| H22 | -246.5 | -80.4 | -302.3 | 0.002 | 0.011 | 0.000 |
| H23 | -258.4 | 30.6 | -88.0 | 0.045 | 0.074 | 0.043 |

C/N=C(\CC#N)c1ccc(F)cc1

Energy above the relaxed shape: 795 zJ

| atom | x (pm) | y (pm) | z (pm) | Fx (nN) | Fy (nN) | Fz (nN) |
| --- | --- | --- | --- | --- | --- | --- |
| C1 | 6.4 | -151.9 | -282.8 | 9.052 | 8.926 | -3.721 |
| N2 | 58.3 | -60.4 | -185.2 | -2.747 | 0.272 | 7.608 |
| C3 | -8.1 | -58.0 | -66.7 | 0.654 | -2.891 | -7.225 |
| C4 | -125.9 | -154.9 | -42.0 | -4.555 | 8.937 | 3.035 |
| C5 | -266.3 | -83.9 | -91.2 | 9.353 | -4.286 | 3.515 |
| N6 | -354.6 | -15.7 | -107.0 | -5.317 | 3.462 | -1.366 |
| C7 | 34.7 | 29.7 | 34.2 | 2.418 | 4.867 | 6.853 |
| C8 | -50.9 | 76.3 | 142.9 | 1.258 | -4.936 | -2.560 |
| C9 | 5.0 | 144.6 | 259.6 | -12.497 | -1.857 | -2.861 |
| C10 | 115.8 | 211.2 | 246.6 | 5.178 | -7.401 | -9.907 |
| F11 | 170.2 | 274.2 | 334.0 | 4.119 | 8.042 | 9.651 |
| C12 | 209.1 | 167.6 | 144.9 | 1.735 | -1.770 | -5.702 |
| C13 | 177.0 | 74.6 | 38.1 | -12.639 | 6.215 | 15.520 |
| H14 | -87.6 | -136.1 | -300.7 | -8.743 | 1.477 | -1.924 |
| H15 | 24.4 | -246.1 | -269.1 | 2.022 | -8.799 | 1.877 |
| H16 | 70.5 | -114.6 | -370.3 | -2.224 | -1.925 | 0.730 |
| H17 | -142.4 | -172.9 | 66.7 | 0.370 | -0.519 | -1.647 |
| H18 | -131.6 | -231.5 | -104.0 | 1.138 | -6.408 | -3.370 |
| H19 | -156.5 | 24.5 | 132.1 | 3.118 | 2.852 | 1.766 |
| H20 | -80.7 | 174.4 | 324.0 | 2.090 | -0.379 | 0.540 |
| H21 | 314.1 | 210.0 | 135.7 | -2.492 | -0.524 | 1.138 |
| H22 | 215.6 | 51.4 | -42.1 | 8.711 | -3.352 | -11.953 |

C=CC[C@H]1NC(=O)[C@H]1[C@@H]1CO1

Energy above the relaxed shape: 833 zJ

| atom | x (pm) | y (pm) | z (pm) | Fx (nN) | Fy (nN) | Fz (nN) |
| --- | --- | --- | --- | --- | --- | --- |
| C1 | 332.9 | 3.9 | -97.8 | 2.604 | -3.020 | 2.777 |
| C2 | 243.3 | -72.7 | -37.8 | 0.849 | -6.173 | 3.869 |
| C3 | 93.0 | -69.5 | -33.5 | 12.054 | -3.333 | -28.950 |
| C4 | 42.4 | -33.5 | 72.9 | -16.044 | 4.834 | 25.174 |
| N5 | 55.4 | 102.9 | 123.4 | 15.504 | -0.999 | 0.583 |
| C6 | -62.9 | 147.5 | 125.7 | -6.096 | -3.121 | 1.387 |
| O7 | -117.9 | 242.7 | 168.9 | -1.311 | 4.036 | 0.677 |
| C8 | -114.5 | 8.3 | 84.7 | 1.470 | 5.559 | -11.348 |
| C9 | -194.0 | 25.5 | -51.8 | -0.614 | -4.992 | 1.450 |
| C10 | -340.5 | -0.3 | -64.9 | 9.067 | -7.778 | 12.893 |
| O11 | -240.7 | -113.8 | -96.9 | -1.482 | 5.114 | -0.253 |
| H12 | 439.6 | -18.5 | -73.5 | -1.590 | 0.580 | -1.218 |
| H13 | 306.1 | 79.4 | -162.8 | -0.632 | 2.706 | -1.616 |
| H14 | 272.8 | -176.3 | 20.3 | 0.223 | 4.578 | -1.724 |
| H15 | 80.2 | 5.3 | -132.3 | -0.926 | -1.659 | 4.049 |
| H16 | 69.7 | -161.5 | -91.0 | -1.273 | 0.100 | 2.095 |
| H17 | 48.0 | -108.0 | 166.2 | 0.963 | 1.909 | -3.086 |
| H18 | 150.2 | 135.7 | 159.4 | -3.202 | 0.300 | -1.106 |
| H19 | -171.0 | -31.2 | 153.6 | -4.500 | -4.038 | 5.725 |
| H20 | -146.7 | 80.2 | -132.0 | 0.277 | 0.110 | 0.054 |
| H21 | -398.6 | 33.4 | -131.7 | -6.076 | 3.783 | -8.361 |
| H22 | -387.8 | -32.0 | 36.1 | 0.741 | 1.505 | -3.074 |

C=CCC(=O)/N=C\[Si](C)(C)C

Energy above the relaxed shape: 311 zJ

| atom | x (pm) | y (pm) | z (pm) | Fx (nN) | Fy (nN) | Fz (nN) |
| --- | --- | --- | --- | --- | --- | --- |
| C1 | -378.4 | -48.0 | 50.3 | 2.616 | -6.838 | 0.949 |
| C2 | -286.5 | -131.8 | 102.2 | 2.591 | 6.397 | 1.379 |
| C3 | -162.2 | -80.2 | 183.0 | -6.092 | 0.558 | -0.285 |
| C4 | -36.3 | -115.5 | 127.3 | 7.274 | -9.392 | -2.532 |
| O5 | -16.4 | -215.0 | 46.7 | -1.739 | 6.429 | 3.854 |
| N6 | 82.3 | -64.6 | 200.2 | -1.888 | 1.911 | -4.252 |
| C7 | 155.2 | 9.5 | 120.3 | 2.202 | 0.609 | 3.025 |
| Si8 | 142.8 | 51.3 | -69.7 | 1.289 | 2.707 | 3.099 |
| C9 | 245.6 | 216.0 | -90.0 | 1.036 | -6.658 | 8.038 |
| C10 | 215.6 | -84.6 | -162.8 | -1.536 | -3.039 | -1.710 |
| C11 | -32.3 | 86.4 | -106.0 | -0.193 | 3.679 | -3.374 |
| H12 | -372.7 | 50.6 | 69.8 | -0.394 | 4.999 | 0.496 |
| H13 | -448.6 | -99.2 | -8.7 | -2.004 | 0.427 | -1.167 |
| H14 | -279.2 | -230.9 | 82.0 | -0.490 | -4.577 | -1.078 |
| H15 | -171.6 | -120.4 | 285.0 | 0.704 | 0.462 | -0.266 |
| H16 | -165.9 | 27.7 | 185.7 | -0.261 | 0.729 | 0.727 |
| H17 | 245.0 | 58.3 | 178.2 | -2.145 | -1.524 | -1.779 |
| H18 | 243.6 | 241.6 | -182.5 | -0.267 | 2.743 | -9.855 |
| H19 | 352.1 | 195.1 | -64.9 | -1.211 | 0.520 | 0.230 |
| H20 | 203.7 | 293.4 | -32.8 | -0.534 | 1.630 | 1.645 |
| H21 | 216.5 | -61.1 | -270.3 | -0.342 | -0.231 | 0.285 |
| H22 | 156.7 | -180.9 | -145.2 | 1.082 | 2.094 | -0.507 |
| H23 | 317.3 | -106.2 | -139.2 | 1.246 | -0.056 | 0.727 |
| H24 | -95.3 | 3.3 | -104.3 | -1.600 | -2.383 | 0.226 |
| H25 | -33.5 | 120.6 | -217.7 | -0.193 | -0.468 | 2.922 |
| H26 | -79.3 | 166.5 | -44.2 | 0.848 | -0.730 | -0.792 |